Calculated proton affinities of COC=Cc1cccs1 (isolated molecules, 298.15 K, ±0.02 eV)

ion formed	atom	proton affinity (eV)
C[OH+]C=Cc1cccs1	O	8.230